**Computed reaction thermochemistry (isolated molecules, 298.15 K, ±0.6 kcal/mol)**

| reaction | type | reaction enthalpy (kcal/mol) | Gibbs energy of reaction (kcal/mol) |
| --- | --- | --- | --- |
| C=CCC(=O)OCC + 1,3-butadiene, C=CC=C → CCOC(=O)CC1CC=CCC1 | Diels-Alder reaction with 1,3-butadiene | -40.8 | -25.6 |
| C=CCC(=O)OCC + water, O → CCOC(=O)CC(C)O | addition of water to the C=C bond | -15.8 | -3.8 |
| C=CCC(=O)OCC + hydrogen bromide, Br → CCOC(=O)CC(C)Br | addition of hydrogen bromide to the C=C bond | -19.9 | -8.8 |
| C=CCC(=O)OCC + hydrogen chloride, Cl → CCOC(=O)CCCCl | addition of hydrogen chloride to the C=C bond | -16.6 | -5.4 |
| C=CCC(=O)OCC + methane, C → C=CCC(=O)OC + ethane, CC | exchange of groups with methane | 5.5 | 4.7 |
| C=CCC(=O)OCC + chlorine, ClCl → C=CC(Cl)C(=O)OCC + hydrogen chloride, Cl | chlorination of a saturated carbon | -25.8 | -24.8 |
| C=CCC(=O)OCC + water, O → C=CCC(=O)O + ethanol, CCO | hydrolysis of the C(=O)-O bond | 4.7 | 3.4 |
| C=CCC(=O)OCC + bromine, BrBr → CCOC(=O)CC(Br)CBr | addition of bromine to the C=C bond | -30.0 | -17.8 |